## Computed enthalpies of isomers of C8H10O (isolated molecules, 298.15 K, from a machine-learned potential, ±1.7 kJ/mol)

isomer	relative enthalpy (kJ/mol)
CC[C@H]1C=CC=CC1=O	0.0
C=CCC1=C[C@H](C=O)C1	159.6
CC#CC1=C[C@H](CO)C1	229.8